Distorted molecules, calculated positions (Å), relaxed positions (Å), forces (kJ/mol/Å, ±0.9) and work on the way back, half of force times distance (kJ/mol). Atoms in the order of the SMILES, hydrogens last

**CC(C)C[C@H](C(=O)O)c1ccccc1**

Positions:
C1 2.677 -0.214 0.334
C2 1.395 -1.070 0.633
C3 1.776 -2.274 1.504
C4 0.367 -0.190 1.463
C5 -0.183 0.976 0.685
C6 -1.113 1.727 1.553
O7 -1.939 1.218 2.360
O8 -1.162 3.055 1.279
C9 -0.781 0.570 -0.616
C10 -0.294 1.062 -1.815
C11 -0.912 0.681 -3.012
C12 -1.984 -0.194 -2.989
C13 -2.515 -0.622 -1.865
C14 -1.887 -0.261 -0.617
H15 3.094 0.179 1.247
H16 2.405 0.590 -0.358
H17 3.404 -0.875 -0.182
H18 0.963 -1.373 -0.205
H19 2.262 -1.955 2.440
H20 2.486 -2.891 0.993
H21 0.933 -2.835 1.813
H22 -0.432 -0.854 1.758
H23 0.861 0.122 2.397
H24 0.670 1.661 0.452
H25 -1.897 3.428 1.832
H26 0.543 1.673 -1.826
H27 -0.503 1.026 -3.951
H28 -2.454 -0.465 -3.921
H29 -3.366 -1.297 -1.810
H30 -2.294 -0.557 0.375

Relaxed positions:
C1 2.651 -0.247 0.331
C2 1.409 -1.051 0.699
C3 1.794 -2.274 1.521
C4 0.394 -0.215 1.474
C5 -0.151 0.989 0.703
C6 -1.166 1.730 1.542
O7 -1.913 1.229 2.343
O8 -1.174 3.050 1.271
C9 -0.811 0.592 -0.603
C10 -0.308 1.051 -1.817
C11 -0.897 0.669 -3.018
C12 -2.000 -0.176 -3.014
C13 -2.513 -0.632 -1.804
C14 -1.924 -0.250 -0.606
H15 3.119 0.164 1.229
H16 2.422 0.581 -0.339
H17 3.385 -0.880 -0.169
H18 0.934 -1.393 -0.224
H19 2.271 -1.973 2.456
H20 2.495 -2.908 0.978
H21 0.918 -2.873 1.771
H22 -0.448 -0.841 1.773
H23 0.856 0.141 2.400
H24 0.651 1.691 0.476
H25 -1.880 3.432 1.810
H26 0.548 1.714 -1.822
H27 -0.494 1.031 -3.954
H28 -2.460 -0.474 -3.946
H29 -3.377 -1.282 -1.794
H30 -2.332 -0.598 0.334

Forces:
C1 -103.0 -129.3 -102.6
C2 208.4 249.8 498.7
C3 64.2 118.1 22.4
C4 125.0 -150.9 -40.4
C5 210.7 72.4 27.4
C6 -387.1 -22.8 175.7
O7 257.8 127.9 -202.2
O8 -48.8 -4.8 76.7
C9 -90.6 -0.3 10.9
C10 -140.9 -118.3 -97.4
C11 107.7 33.6 49.6
C12 37.4 99.3 -319.6
C13 -45.5 -116.0 487.4
C14 -112.1 -40.9 -30.7
H15 16.9 12.8 22.1
H16 29.0 -0.7 19.0
H17 -17.1 52.2 34.9
H18 -175.2 -124.1 -361.9
H19 -7.1 13.3 -30.8
H20 28.7 -54.0 -31.5
H21 -87.2 -67.5 2.6
H22 -41.1 -6.4 11.4
H23 -13.3 10.3 -32.6
H24 -65.0 -33.2 19.2
H25 88.1 -55.8 -60.3
H26 134.4 114.0 -3.8
H27 -8.2 3.5 -0.9
H28 5.9 -6.4 -21.1
H29 11.5 21.8 -22.1
H30 16.6 2.6 -100.0

Work:
C1 3.6
C2 20.3
C3 0.8
C4 3.4
C5 4.1
C6 9.3
O7 5.8
O8 0.0
C9 1.4
C10 1.7
C11 0.5
C12 4.6
C13 15.4
C14 1.7
H15 -0.1
H16 0.4
H17 0.3
H18 7.2
H19 -0.4
H20 0.8
H21 1.9
H22 0.4
H23 0.1
H24 0.3
H25 1.3
H26 2.7
H27 0.0
H28 0.3
H29 -0.1
H30 1.7

Sum of the work: 89.2 kJ/mol. Energy above the relaxed shape: 87.4 kJ/mol

**C[S@](=O)[C@H]1C(=O)N[C@@H]1OC(F)(F)F**

Positions:
C1 2.579 -0.368 1.352
S2 0.938 -0.088 1.830
O3 0.232 -1.363 2.087
C4 0.642 0.280 0.081
C5 0.834 -0.915 -0.880
O6 1.750 -1.609 -1.211
N7 -0.502 -0.903 -1.189
C8 -0.848 0.161 -0.280
O9 -1.315 1.351 -0.907
C10 -2.642 1.389 -1.123
F11 -2.921 2.474 -1.812
F12 -3.067 0.321 -1.811
F13 -3.340 1.412 0.014
H14 3.035 -0.746 2.636
H15 2.806 -1.264 0.933
H16 3.203 0.445 1.319
H17 1.108 1.218 -0.207
H18 -1.081 -1.579 -1.659
H19 -1.517 -0.128 0.529

Relaxed positions:
C1 2.684 -0.455 1.649
S2 0.938 -0.088 1.830
O3 0.232 -1.363 2.087
C4 0.642 0.280 0.081
C5 0.834 -0.915 -0.880
O6 1.750 -1.609 -1.211
N7 -0.502 -0.903 -1.189
C8 -0.848 0.161 -0.280
O9 -1.315 1.351 -0.907
C10 -2.642 1.389 -1.123
F11 -2.921 2.474 -1.812
F12 -3.067 0.321 -1.811
F13 -3.340 1.412 0.014
H14 3.035 -0.746 2.636
H15 2.806 -1.264 0.933
H16 3.203 0.445 1.319
H17 1.108 1.218 -0.207
H18 -1.081 -1.579 -1.659
H19 -1.517 -0.128 0.529

Forces:
C1 120.6 -157.1 742.3
S2 -68.8 22.9 -103.6
O3 35.0 18.9 2.8
C4 -118.6 26.6 -4.4
C5 -3.8 -9.1 0.1
O6 -3.0 -3.3 -7.6
N7 -4.1 2.4 2.2
C8 3.6 8.0 -22.6
O9 -6.2 -0.8 -0.9
C10 3.4 1.1 -3.6
F11 -1.3 0.3 0.7
F12 -1.2 -0.6 -0.2
F13 -1.3 0.8 1.6
H14 -105.8 88.5 -308.3
H15 35.0 -201.3 -207.1
H16 111.9 201.5 -93.4
H17 0.8 2.0 3.6
H18 2.7 -1.3 -1.3
H19 1.0 0.6 -0.5

Work:
C1 123.4
S2 0.0
O3 0.0
C4 0.0
C5 0.0
O6 0.0
N7 0.0
C8 0.0
O9 0.0
C10 0.0
F11 0.0
F12 0.0
F13 0.0
H14 0.0
H15 0.0
H16 0.0
H17 0.0
H18 0.0
H19 0.0

Sum of the work: 123.4 kJ/mol. Energy above the relaxed shape: 166.8 kJ/mol